Conformers (computed, isolated molecules, atoms numbered as in the SMILES, hydrogens last, ±0.4 kJ/mol)

**CC(=O)Oc1ccc(-c2ccc(Cl)cc2)s1**

{"conformer": "1", "shape": "C1-C2-O4-C5 180°; C2-O4-C5-C6 -5°; C7-C8-C9-C10 -27°", "energy_above_the_lowest_kj_per_mol": 0.00}
{"conformer": "2", "shape": "C1-C2-O4-C5 -179°; C2-O4-C5-C6 19°; C7-C8-C9-C10 -27°", "energy_above_the_lowest_kj_per_mol": 0.17}
{"conformer": "3", "shape": "C1-C2-O4-C5 179°; C2-O4-C5-C6 93°; C7-C8-C9-C10 -155°", "energy_above_the_lowest_kj_per_mol": 0.18}
{"conformer": "4", "shape": "C1-C2-O4-C5 178°; C2-O4-C5-C6 -115°; C7-C8-C9-C10 -32°", "energy_above_the_lowest_kj_per_mol": 0.26}
{"conformer": "5", "shape": "C1-C2-O4-C5 -180°; C2-O4-C5-C6 49°; C7-C8-C9-C10 -27°", "energy_above_the_lowest_kj_per_mol": 0.90}

**CC(C)[C@H]1C(=O)NC(=O)[C@H]1N(C)C**

{"conformer": "1", "shape": "C1-C2-C4-C5 -178°; C8-C10-N11-C12 49°", "energy_above_the_lowest_kj_per_mol": 0.00}
{"conformer": "2", "shape": "C1-C2-C4-C5 -52°; C8-C10-N11-C12 -173°", "energy_above_the_lowest_kj_per_mol": 3.77}
{"conformer": "3", "shape": "C1-C2-C4-C5 -57°; C8-C10-N11-C12 -84°", "energy_above_the_lowest_kj_per_mol": 7.46}
{"conformer": "4", "shape": "C1-C2-C4-C5 75°; C8-C10-N11-C12 40°", "energy_above_the_lowest_kj_per_mol": 10.64}

**O=C(O)N1C[C@H](c2ccccc2)CC1=O**

{"conformer": "1", "shape": "O1-C2-O3-H16 179°; O1-C2-N4-C5 -2°; C5-C6-C7-C8 -60°; hydrogen bond O3-H···O15 1.70 Å", "energy_above_the_lowest_kj_per_mol": 0.00}
{"conformer": "2", "shape": "O1-C2-O3-H16 0°; O1-C2-N4-C5 -1°; C5-C6-C7-C8 -58°", "energy_above_the_lowest_kj_per_mol": 29.88}
{"conformer": "3", "shape": "O1-C2-O3-H16 1°; O1-C2-N4-C5 0°; C5-C6-C7-C8 34°", "energy_above_the_lowest_kj_per_mol": 30.03}

**CC(=O)N/C=C/C=N/S(C)(=O)=O**

{"conformer": "1", "shape": "C1-C2-N4-C5 178°; C2-N4-C5-C6 -180°; C5-C6-C7-N8 180°; C7-N8-S9-C10 -128°", "energy_above_the_lowest_kj_per_mol": 0.00}
{"conformer": "2", "shape": "C1-C2-N4-C5 178°; C2-N4-C5-C6 180°; C5-C6-C7-N8 179°; C7-N8-S9-C10 -179°", "energy_above_the_lowest_kj_per_mol": 5.85}
{"conformer": "3", "shape": "C1-C2-N4-C5 0°; C2-N4-C5-C6 180°; C5-C6-C7-N8 180°; C7-N8-S9-C10 180°", "energy_above_the_lowest_kj_per_mol": 10.51}
{"conformer": "4", "shape": "C1-C2-N4-C5 -178°; C2-N4-C5-C6 -1°; C5-C6-C7-N8 179°; C7-N8-S9-C10 -179°", "energy_above_the_lowest_kj_per_mol": 13.23}
{"conformer": "5", "shape": "C1-C2-N4-C5 -177°; C2-N4-C5-C6 2°; C5-C6-C7-N8 10°; C7-N8-S9-C10 -125°", "energy_above_the_lowest_kj_per_mol": 13.81}

**CC(=O)N/C=C\C=N/S(C)(=O)=O**

{"conformer": "1", "shape": "C1-C2-N4-C5 -175°; C2-N4-C5-C6 -179°; C5-C6-C7-N8 -32°; C7-N8-S9-C10 -160°; hydrogen bond N4-H···O12 1.85 Å", "energy_above_the_lowest_kj_per_mol": 0.00}
{"conformer": "2", "shape": "C1-C2-N4-C5 -177°; C2-N4-C5-C6 179°; C5-C6-C7-N8 -180°; C7-N8-S9-C10 -180°", "energy_above_the_lowest_kj_per_mol": 5.16}
{"conformer": "3", "shape": "C1-C2-N4-C5 -178°; C2-N4-C5-C6 -180°; C5-C6-C7-N8 179°; C7-N8-S9-C10 -180°", "energy_above_the_lowest_kj_per_mol": 5.33}
{"conformer": "4", "shape": "C1-C2-N4-C5 0°; C2-N4-C5-C6 -180°; C5-C6-C7-N8 180°; C7-N8-S9-C10 180°", "energy_above_the_lowest_kj_per_mol": 9.46}

**O/N=C/[C@H]1C[C@H]2CCSC[C@@H]2C1**

{"conformer": "1", "shape": "H13-O1-N2-C3 180°; N2-C3-C4-C5 117°; C5 on C6 equatorial; C12 on C11 equatorial", "energy_above_the_lowest_kj_per_mol": 0.00}
{"conformer": "2", "shape": "H13-O1-N2-C3 -180°; N2-C3-C4-C5 -5°; C5 on C6 equatorial; C12 on C11 equatorial", "energy_above_the_lowest_kj_per_mol": 2.43}
{"conformer": "3", "shape": "H13-O1-N2-C3 180°; N2-C3-C4-C5 -120°; C5 on C6 equatorial; C12 on C11 equatorial", "energy_above_the_lowest_kj_per_mol": 2.59}
{"conformer": "4", "shape": "H13-O1-N2-C3 180°; N2-C3-C4-C5 -118°; C5 on C6 equatorial; C12 on C11 equatorial", "energy_above_the_lowest_kj_per_mol": 2.62}